**Computed heats of reaction (gas phase, 298.15 K, ±0.03 eV)**

{"reaction": "OB(O)C(Br)CCS ⇌ OB(O)C=CCS + Br (hydrogen bromide)", "type": "reverse of the addition of hydrogen bromide to the C=C bond", "heat_of_reaction_ev": 0.711, "gibbs_energy_of_reaction_ev": 0.217}
{"reaction": "Cc1ccc(C=CC(O)(C#N)CN)cc1 ⇌ Cc1ccc(C=CC(=O)CN)cc1 + C#N (hydrogen cyanide)", "type": "reverse of the addition of hydrogen cyanide to the carbonyl group", "heat_of_reaction_ev": 0.452, "gibbs_energy_of_reaction_ev": -0.079}
{"reaction": "CC(C)c1cccc(Cl)c1Cl + Cl (hydrogen chloride) ⇌ CC(C)c1ccccc1Cl + ClCl (chlorine)", "type": "reverse of the chlorination of the aromatic ring", "heat_of_reaction_ev": 1.198, "gibbs_energy_of_reaction_ev": 1.163}
{"reaction": "CC=CC1CCCC1=O ⇌ CC#CC1CCCC1=O + [H][H] (hydrogen)", "type": "reverse of the hydrogenation of the C#C bond to C=C", "heat_of_reaction_ev": 1.734, "gibbs_energy_of_reaction_ev": 1.306}